# Bonds broken and formed, calculated (isolated molecules, 298.15 K, bond dissociation enthalpies in kcal/mol, ±0.5 kcal/mol)

COCC(O)c1ccco1 + hydrogen fluoride, F → fluoromethane, CF + OCC(O)c1ccco1: ΔH 3.9 kcal/mol
  broken: C-O in COCC(O)c1ccco1 84.4, F-H in hydrogen fluoride, F 136.3
  formed: C-F in fluoromethane, CF 110.3, O-H in OCC(O)c1ccco1 106.5

O=C(O)CC#CCC1CC1 + hydrogen fluoride, F → O=C(O)F + CC#CCC1CC1: ΔH 3.5 kcal/mol
  broken: C-C in O=C(O)CC#CCC1CC1 79.5, F-H in hydrogen fluoride, F 136.3
  formed: C-F in O=C(O)F 121.6, C-H in CC#CCC1CC1 90.7